Electron affinities of radicals, calculated (gas phase, 298.15 K, machine-learned potential, ±0.5 kcal/mol):

radical	anion	electron affinity (kcal/mol)
COC(C)([S])OC	COC(C)([S-])OC	58.2
[CH2]S(=O)(=O)C(CBr)(OC)OC	[CH2-]S(=O)(=O)C(CBr)(OC)OC	61.9